Electron affinities of radicals, computed (gas phase, 298.15 K, ±2 kJ/mol)

radical: anion; electron affinity (kJ/mol)
- N#Cc1cccc(C(=O)[N]CN)c1: N#Cc1cccc(C(=O)[N-]CN)c1; 333.2
- N#Cc1cccc(C(=O)NC[NH])c1: N#Cc1cccc(C(=O)NC[NH-])c1; 171.6
- N#Cc1cccc(C(=O)[N]CO)c1: N#Cc1cccc(C(=O)[N-]CO)c1; 350.7
- N#Cc1cccc(C(=O)NC[O])c1: N#Cc1cccc(C(=O)NC[O-])c1; 294.6
- N#Cc1cccc(C(=O)[N]CS)c1: N#Cc1cccc(C(=O)[N-]CS)c1; 350.5
- N#Cc1cccc(C(=O)NC[S])c1: N#Cc1cccc(C(=O)NC[S-])c1; 273.9
- N#Cc1cccc(C(=O)[N]C[N+](=O)[O-])c1: N#Cc1cccc(C(=O)[N-]C[N+](=O)[O-])c1; 392.9